# Computed bond lengths and angles of O=Cc1cccc(CO)c1 (isolated molecules, atoms numbered as in the SMILES, hydrogens last)

bond	length (Å)
O1=C2	1.210
C2-C3	1.477
C3:C4	1.390
C4:C5	1.392
C5:C6	1.387
C6:C7	1.400
C7-C8	1.506
C8-O9	1.418
C7:C10	1.386
C10:C3	1.397

angle	value (degrees)
O1-C2-C3	124.4
C2-C3-C4	119.4
C2-C3-C10	120.4
C4-C3-C10	120.2
C3-C4-C5	119.8
C4-C5-C6	119.8
C5-C6-C7	120.8
C6-C7-C8	119.9
C6-C7-C10	119.1
C8-C7-C10	120.9
C7-C8-O9	112.9
C7-C10-C3	120.3